**Acidities, calculated (isolated molecules, 298.15 K, ±0.03 eV)**

**C#CCNC(=O)NCCO**

ion formed,atom,deprotonation enthalpy (eV)
C#CC[N-]C(=O)NCCO,N,14.979
C#CCNC(=O)[N-]CCO,N,15.064
[C-]#CCNC(=O)NCCO,C,15.718

**O=S(=O)(NC1CCCC2CCCOCC2N1)c1ccccc1**

ion formed,atom,deprotonation enthalpy (eV)
O=S(=O)([N-]C1CCCC2CCCOCC2N1)c1ccccc1,N,14.691
O=S(=O)(NC1CCCC2CCCOCC2[N-]1)c1ccccc1,N,15.789